**Calculated torsional profiles (gas phase, the rest relaxed at each angle, atoms numbered as in the SMILES, hydrogens last, machine-learned potential, ±0.4 kJ/mol)**

**C[Si](C)(C)O/C=C/Br**

C1-Si2-O5-C6 angle (degrees): torsional energy (kJ/mol)
- 0: 2.1
- 30: 1.1
- 60: 0.0
- 90: 1.0
- 120: 2.1
- 150: 1.2
- 180: 0.0
- 210: 1.2
- 240: 2.1
- 270: 1.0
- 300: 0.0
- 330: 1.1

**CC#C/C=C/C(=O)O**

C4-C5-C6-O7 angle (degrees): torsional energy (kJ/mol)
- 0: 0.0
- 30: 5.3
- 60: 18.8
- 90: 28.6
- 120: 18.6
- 150: 6.0
- 180: 1.6
- 210: 6.0
- 240: 18.6
- 270: 28.6
- 300: 18.8
- 330: 5.3

**FCC1C=CNC=C1**

F1-C2-C3-C4 angle (degrees): torsional energy (kJ/mol)
- 0: 23.8
- 30: 11.6
- 60: 0.0
- 90: 6.0
- 120: 13.2
- 150: 5.1
- 180: 0.2
- 210: 5.1
- 240: 13.2
- 270: 6.0
- 300: 0.0
- 330: 11.6

**O=[N+]([O-])c1ccc(C=S)cc1**

O1-N2-C4-C5 angle (degrees): torsional energy (kJ/mol)
- 0: 0.0
- 30: 3.5
- 60: 14.2
- 90: 21.5
- 120: 14.1
- 150: 3.5
- 180: 0.0
- 210: 3.5
- 240: 14.1
- 270: 21.5
- 300: 14.2
- 330: 3.5